# Bond strengths, calculated (isolated molecules, 298.15 K, from a machine-learned potential, ±0.5 kcal/mol)

## CCN(C)C(=O)CF

{"bond": "C-F", "radicals_formed": "[CH2]C(=O)N(C)CC + [F]", "bond_dissociation_enthalpy_kcal_per_mol": 106.1}
{"bond": "C-H", "radicals_formed": "[CH2]CN(C)C(=O)CF + [H]", "bond_dissociation_enthalpy_kcal_per_mol": 102.2}
{"bond": "C-H", "radicals_formed": "CCN(C)C(=O)[CH]F + [H]", "bond_dissociation_enthalpy_kcal_per_mol": 94.9}
{"bond": "C-H", "radicals_formed": "C[CH]N(C)C(=O)CF + [H]", "bond_dissociation_enthalpy_kcal_per_mol": 93.7}
{"bond": "C-H", "radicals_formed": "[CH2]N(CC)C(=O)CF + [H]", "bond_dissociation_enthalpy_kcal_per_mol": 92.9}
{"bond": "C-N", "radicals_formed": "CC[N]C + O=[C]CF", "bond_dissociation_enthalpy_kcal_per_mol": 90.9}
{"bond": "C-N", "radicals_formed": "[CH2]C + C[N]C(=O)CF", "bond_dissociation_enthalpy_kcal_per_mol": 90.1}
{"bond": "C-N", "radicals_formed": "CC[N]C(=O)CF + [CH3]", "bond_dissociation_enthalpy_kcal_per_mol": 89.2}
{"bond": "C-C", "radicals_formed": "CCN(C)[C]=O + [CH2]F", "bond_dissociation_enthalpy_kcal_per_mol": 83.8}
{"bond": "C-C", "radicals_formed": "[CH3] + [CH2]N(C)C(=O)CF", "bond_dissociation_enthalpy_kcal_per_mol": 83.1}

## CCN(C)C(=O)CN

{"bond": "C-H", "radicals_formed": "[CH2]CN(C)C(=O)CN + [H]", "bond_dissociation_enthalpy_kcal_per_mol": 102.2}
{"bond": "N-H", "radicals_formed": "CCN(C)C(=O)C[NH] + [H]", "bond_dissociation_enthalpy_kcal_per_mol": 99.6}
{"bond": "C-H", "radicals_formed": "C[CH]N(C)C(=O)CN + [H]", "bond_dissociation_enthalpy_kcal_per_mol": 92.6}
{"bond": "C-H", "radicals_formed": "[CH2]N(CC)C(=O)CN + [H]", "bond_dissociation_enthalpy_kcal_per_mol": 91.6}
{"bond": "C-N", "radicals_formed": "CC[N]C + NC[C]=O", "bond_dissociation_enthalpy_kcal_per_mol": 89.7}
{"bond": "C-N", "radicals_formed": "[CH2]C + C[N]C(=O)CN", "bond_dissociation_enthalpy_kcal_per_mol": 89.0}
{"bond": "C-N", "radicals_formed": "CC[N]C(=O)CN + [CH3]", "bond_dissociation_enthalpy_kcal_per_mol": 88.1}
{"bond": "C-N", "radicals_formed": "[CH2]C(=O)N(C)CC + [NH2]", "bond_dissociation_enthalpy_kcal_per_mol": 83.1}
{"bond": "C-C", "radicals_formed": "[CH3] + [CH2]N(C)C(=O)CN", "bond_dissociation_enthalpy_kcal_per_mol": 81.7}
{"bond": "C-H", "radicals_formed": "CCN(C)C(=O)[CH]N + [H]", "bond_dissociation_enthalpy_kcal_per_mol": 81.2}
{"bond": "C-C", "radicals_formed": "CCN(C)[C]=O + [CH2]N", "bond_dissociation_enthalpy_kcal_per_mol": 78.5}

## CCN(C)C(=O)CS

{"bond": "C-H", "radicals_formed": "[CH2]CN(C)C(=O)CS + [H]", "bond_dissociation_enthalpy_kcal_per_mol": 101.9}
{"bond": "C-H", "radicals_formed": "C[CH]N(C)C(=O)CS + [H]", "bond_dissociation_enthalpy_kcal_per_mol": 93.2}
{"bond": "C-H", "radicals_formed": "[CH2]N(CC)C(=O)CS + [H]", "bond_dissociation_enthalpy_kcal_per_mol": 92.5}
{"bond": "C-N", "radicals_formed": "CC[N]C + O=[C]CS", "bond_dissociation_enthalpy_kcal_per_mol": 90.6}
{"bond": "C-N", "radicals_formed": "[CH2]C + C[N]C(=O)CS", "bond_dissociation_enthalpy_kcal_per_mol": 89.2}
{"bond": "C-N", "radicals_formed": "CC[N]C(=O)CS + [CH3]", "bond_dissociation_enthalpy_kcal_per_mol": 88.3}
{"bond": "S-H", "radicals_formed": "CCN(C)C(=O)C[S] + [H]", "bond_dissociation_enthalpy_kcal_per_mol": 87.6}
{"bond": "C-H", "radicals_formed": "CCN(C)C(=O)[CH]S + [H]", "bond_dissociation_enthalpy_kcal_per_mol": 84.6}
{"bond": "C-C", "radicals_formed": "[CH3] + [CH2]N(C)C(=O)CS", "bond_dissociation_enthalpy_kcal_per_mol": 82.4}
{"bond": "C-C", "radicals_formed": "CCN(C)[C]=O + [CH2]S", "bond_dissociation_enthalpy_kcal_per_mol": 78.3}
{"bond": "C-S", "radicals_formed": "[CH2]C(=O)N(C)CC + [SH]", "bond_dissociation_enthalpy_kcal_per_mol": 70.9}